## Electron affinities of radicals (computed, gas phase, 298.15 K, machine-learned potential, ±2 kJ/mol)

| radical | anion | electron affinity (kJ/mol) |
| --- | --- | --- |
| CSCC([O])C[N+](=O)[O-] | CSCC([O-])C[N+](=O)[O-] | 289 |
| CSCC([O])Cc1ccccc1 | CSCC([O-])Cc1ccccc1 | 233 |
| N#CCC([O])CBr | N#CCC([O-])CBr | 304 |